## Reaction enthalpies from bond strengths (computed, gas phase, 298.15 K, bond dissociation enthalpies in kJ/mol, machine-learned potential, ±2 kJ/mol)

Fc1ncncn1 + bromine (BrBr) -> hydrogen bromide (Br) + Fc1ncnc(Br)n1; broken H-C in Fc1ncncn1 458, Br-Br in bromine (BrBr) 192; formed H-Br in hydrogen bromide (Br) 365, C-Br in Fc1ncnc(Br)n1 324; ΔH 650 - 689 = -39 kJ/mol